## Computed conformers (isolated molecules, atoms numbered as in the SMILES, hydrogens last, machine-learned potential, ±0.4 kJ/mol)

### CC(=C=O)CP(C)C

conformer: shape, ΔE (kJ/mol)
1: C1-C2-C5-P6 71°; C2-C5-P6-C7 76°, 0.0
2: C1-C2-C5-P6 96°; C2-C5-P6-C7 -40°, 4.2
3: C1-C2-C5-P6 99°; C2-C5-P6-C7 -68°, 7.7

### CC(=C=O)C[S@@](C)=O

1: C1-C2-C5-S6 -77°; C2-C5-S6-C7 -64°, 0.0
2: C1-C2-C5-S6 77°; C2-C5-S6-C7 77°, 0.9
3: C1-C2-C5-S6 77°; C2-C5-S6-C7 -176°, 2.1
4: C1-C2-C5-S6 -106°; C2-C5-S6-C7 63°, 6.1

### CC(=C=O)C[Si](C)(C)C

1: C1-C2-C5-Si6 -179°; C2-C5-Si6-C7 -180°, 0.0
2: C1-C2-C5-Si6 93°; C2-C5-Si6-C7 66°, 1.6

### CC(=C=O)Cc1ccc([N+](=O)[O-])cc1

1: C1-C2-C5-C6 62°; C2-C5-C6-C7 54°; C8-C9-N10-O11 -1°, 0.0
2: C1-C2-C5-C6 62°; C2-C5-C6-C7 60°; C8-C9-N10-O11 179°, 0.1
3: C1-C2-C5-C6 -180°; C2-C5-C6-C7 -93°; C8-C9-N10-O11 -179°, 1.9

### CC(=C=O)P(C)C

1: C1-C2-P5-C6 -129°, 0.0
2: C1-C2-P5-C6 106°, 0.1

### CC(=C=O)[Si](C)(C)C

1: C1-C2-Si5-C6 179°, 0.0
2: C1-C2-Si5-C6 1°, 6.8